## Calculated enthalpies of homolysis (gas phase, 298.15 K, machine-learned potential, ±0.5 kcal/mol)

### ON=C(S)Cc1ccco1

bond,radicals formed,enthalpy of homolysis (kcal/mol)
N-O,hydroxyl radical ([OH]) + [N]=C(S)Cc1ccco1,63.1
C-S,ON=[C]Cc1ccco1 + sulfanyl radical ([SH]),85.3
C-C,ON=[C]S + [CH2]c1ccco1,82.2
C-C,[CH2]C(S)=NO + [c]1ccco1,100.8
O-H,[O]N=C(S)Cc1ccco1 + hydrogen atom ([H]),87.6
S-H,ON=C([S])Cc1ccco1 + hydrogen atom ([H]),84.0
C-H,ON=C(S)[CH]c1ccco1 + hydrogen atom ([H]),79.9
C-H,ON=C(S)Cc1[c]cco1 + hydrogen atom ([H]),120.1
C-H,ON=C(S)Cc1c[c]co1 + hydrogen atom ([H]),120.0
C-H,ON=C(S)Cc1cc[c]o1 + hydrogen atom ([H]),119.9

### CN(C)C[Si](C)(C)C1CCCC1

bond,radicals formed,enthalpy of homolysis (kcal/mol)
C-N,methyl radical ([CH3]) + C[N]C[Si](C)(C)C1CCCC1,73.9
C-N,C[N]C + [CH2][Si](C)(C)C1CCCC1,73.8
C-Si,[CH2]N(C)C + C[Si](C)C1CCCC1,79.2
C-Si,CN(C)C[Si](C)C1CCCC1 + methyl radical ([CH3]),91.7
C-Si,CN(C)C[Si](C)C + [CH]1CCCC1,84.4
C-H,[CH2]N(C)C[Si](C)(C)C1CCCC1 + hydrogen atom ([H]),91.9
C-H,CN(C)[CH][Si](C)(C)C1CCCC1 + hydrogen atom ([H]),85.9
C-H,[CH2][Si](C)(CN(C)C)C1CCCC1 + hydrogen atom ([H]),100.7
C-H,CN(C)C[Si](C)(C)[C]1CCCC1 + hydrogen atom ([H]),91.9
C-H,CN(C)C[Si](C)(C)C1[CH]CCC1 + hydrogen atom ([H]),94.7
C-H,CN(C)C[Si](C)(C)C1C[CH]CC1 + hydrogen atom ([H]),96.3

### O=S(=O)(Nc1ccccc1)c1ccc2ncccc2c1

bond,radicals formed,enthalpy of homolysis (kcal/mol)
N-S,O=[S](=O)c1ccc2ncccc2c1 + [NH]c1ccccc1,62.7
C-N,[NH]S(=O)(=O)c1ccc2ncccc2c1 + phenyl radical ([c]1ccccc1),105.1
C-S,O=[S](=O)Nc1ccccc1 + [c]1ccc2ncccc2c1,86.3
N-H,O=S(=O)([N]c1ccccc1)c1ccc2ncccc2c1 + hydrogen atom ([H]),91.5
C-H,O=S(=O)(Nc1[c]cccc1)c1ccc2ncccc2c1 + hydrogen atom ([H]),113.7
C-H,O=S(=O)(Nc1c[c]ccc1)c1ccc2ncccc2c1 + hydrogen atom ([H]),113.0
C-H,O=S(=O)(Nc1cc[c]cc1)c1ccc2ncccc2c1 + hydrogen atom ([H]),113.4
C-H,O=S(=O)(Nc1ccccc1)c1[c]cc2ncccc2c1 + hydrogen atom ([H]),114.4
C-H,O=S(=O)(Nc1ccccc1)c1c[c]c2ncccc2c1 + hydrogen atom ([H]),115.3
C-H,O=S(=O)(Nc1ccccc1)c1ccc2n[c]ccc2c1 + hydrogen atom ([H]),106.4
C-H,O=S(=O)(Nc1ccccc1)c1ccc2nc[c]cc2c1 + hydrogen atom ([H]),113.7
C-H,O=S(=O)(Nc1ccccc1)c1ccc2ncc[c]c2c1 + hydrogen atom ([H]),113.0
C-H,O=S(=O)(Nc1ccccc1)c1[c]c2cccnc2cc1 + hydrogen atom ([H]),114.6

### CC(CCCl)OC(=O)CB(O)O

bond,radicals formed,enthalpy of homolysis (kcal/mol)
C-C,methyl radical ([CH3]) + O=C(CB(O)O)O[CH]CCCl,90.2
C-C,C[CH]OC(=O)CB(O)O + [CH2]CCl,88.7
C-C,[CH2]C(C)OC(=O)CB(O)O + [CH2]Cl,89.3
C-Cl,[CH2]CC(C)OC(=O)CB(O)O + chlorine atom ([Cl]),84.6
C-O,C[CH]CCCl + [O]C(=O)CB(O)O,92.1
C-O,CC([O])CCCl + O=[C]CB(O)O,101.5
C-C,CC(CCCl)O[C]=O + [CH2]B(O)O,93.2
C-B,[CH2]C(=O)OC(C)CCCl + O[B]O,104.5
B-O,CC(CCCl)OC(=O)C[B]O + hydroxyl radical ([OH]),150.8
C-H,[CH2]C(CCCl)OC(=O)CB(O)O + hydrogen atom ([H]),103.1
C-H,C[C](CCCl)OC(=O)CB(O)O + hydrogen atom ([H]),99.7
C-H,CC([CH]CCl)OC(=O)CB(O)O + hydrogen atom ([H]),99.2
C-H,CC(C[CH]Cl)OC(=O)CB(O)O + hydrogen atom ([H]),97.8
C-H,CC(CCCl)OC(=O)[CH]B(O)O + hydrogen atom ([H]),93.9
O-H,CC(CCCl)OC(=O)CB([O])O + hydrogen atom ([H]),116.7

### CSc1ccc(Cl)[nH]1

bond,radicals formed,enthalpy of homolysis (kcal/mol)
C-S,methyl radical ([CH3]) + [S]c1ccc(Cl)[nH]1,55.6
C-S,C[S] + Clc1cc[c][nH]1,92.3
C-Cl,CSc1cc[c][nH]1 + chlorine atom ([Cl]),98.9
C-H,[CH2]Sc1ccc(Cl)[nH]1 + hydrogen atom ([H]),92.9
C-H,CSc1[c]cc(Cl)[nH]1 + hydrogen atom ([H]),119.7
C-H,CSc1c[c]c(Cl)[nH]1 + hydrogen atom ([H]),120.5
N-H,CSC1=CC=C(Cl)[N]1 + hydrogen atom ([H]),80.6

### CC(=O)Nc1ccncc1NC(C)=O

bond,radicals formed,enthalpy of homolysis (kcal/mol)
C-C,methyl radical ([CH3]) + CC(=O)Nc1cnccc1N[C]=O,89.1
C-N,acetyl radical (C[C]=O) + CC(=O)Nc1cnccc1[NH],82.0
C-N,CC([NH])=O + CC(=O)Nc1[c]ccnc1,112.6
C-N,CC(=O)Nc1[c]cncc1 + CC([NH])=O,111.6
C-N,CC(=O)Nc1ccncc1[NH] + acetyl radical (C[C]=O),78.2
C-C,CC(=O)Nc1ccncc1N[C]=O + methyl radical ([CH3]),90.5
C-H,[CH2]C(=O)Nc1ccncc1NC(C)=O + hydrogen atom ([H]),97.9
N-H,CC(=O)[N]c1ccncc1NC(C)=O + hydrogen atom ([H]),96.5
C-H,CC(=O)Nc1[c]cncc1NC(C)=O + hydrogen atom ([H]),113.7
C-H,CC(=O)Nc1c[c]ncc1NC(C)=O + hydrogen atom ([H]),108.7
C-H,CC(=O)Nc1[c]nccc1NC(C)=O + hydrogen atom ([H]),106.3
N-H,CC(=O)[N]c1cnccc1NC(C)=O + hydrogen atom ([H]),93.2
C-H,[CH2]C(=O)Nc1cnccc1NC(C)=O + hydrogen atom ([H]),98.2

### C#CC1CCCC(S)N1

bond,radicals formed,enthalpy of homolysis (kcal/mol)
C-C,[C]#C + SC1CCC[CH]N1,117.4
C-S,C#CC1CCC[CH]N1 + sulfanyl radical ([SH]),70.0
C-H,[C]#CC1CCCC(S)N1 + hydrogen atom ([H]),132.3
C-H,C#C[C]1CCCC(S)N1 + hydrogen atom ([H]),82.5
C-H,C#CC1[CH]CCC(S)N1 + hydrogen atom ([H]),101.4
C-H,C#CC1C[CH]CC(S)N1 + hydrogen atom ([H]),99.5
C-H,C#CC1CC[CH]C(S)N1 + hydrogen atom ([H]),99.4
C-H,C#CC1CCC[C](S)N1 + hydrogen atom ([H]),89.7
S-H,C#CC1CCCC([S])N1 + hydrogen atom ([H]),87.9
N-H,C#CC1CCCC(S)[N]1 + hydrogen atom ([H]),98.3

### CC(Cl)CF

bond,radicals formed,enthalpy of homolysis (kcal/mol)
C-C,methyl radical ([CH3]) + FC[CH]Cl,89.8
C-Cl,C[CH]CF + chlorine atom ([Cl]),84.9
C-C,C[CH]Cl + [CH2]F,89.6
C-F,[CH2]C(C)Cl + fluorine atom ([F]),111.9
C-H,[CH2]C(Cl)CF + hydrogen atom ([H]),103.0
C-H,C[C](Cl)CF + hydrogen atom ([H]),96.9
C-H,CC(Cl)[CH]F + hydrogen atom ([H]),99.4